Distorted molecules, calculated positions (Å), relaxed positions (Å), forces (kcal/mol/Å, ±0.2) and work on the way back, half of force times distance (kcal/mol). Atoms in the order of the SMILES, hydrogens last

CC#C/C=C(\C)C1CC1

atom  x (Å)   y (Å)   z (Å)   x0 (Å)  y0 (Å)  z0 (Å)  Fx (kcal/mol/Å)  Fy (kcal/mol/Å)  Fz (kcal/mol/Å)  work (kcal/mol)
C1    -3.063  -2.699  -1.479  -3.063  -2.699  -1.479  -0.3             0.0              0.3              0.0
C2    -1.960  -1.993  -0.835  -1.960  -1.993  -0.835  1.3              1.1              1.0              0.0
C3    -1.052  -1.402  -0.297  -1.052  -1.402  -0.297  -0.8             -1.5             -0.5             0.0
C4    0.036   -0.743  0.346   0.036   -0.743  0.346   4.5              -2.4             2.6              0.0
C5    0.178   0.592   0.417   0.178   0.592   0.417   -29.4            -5.7             -15.5            0.0
C6    -0.923  1.483   -0.210  -0.821  1.547   -0.158  174.7            117.6            88.3             15.0
C7    1.353   1.224   1.068   1.353   1.224   1.068   -7.5             6.3              -3.9             0.0
C8    2.549   1.596   0.225   2.549   1.596   0.225   0.9              0.5              0.3              0.0
C9    2.655   0.510   1.259   2.655   0.510   1.259   0.0              -0.9             -0.9             0.0
H10   -2.690  -3.495  -2.120  -2.690  -3.495  -2.120  0.0              -0.2             -0.2             0.0
H11   -3.722  -3.144  -0.735  -3.722  -3.144  -0.735  0.0              0.0              -0.2             0.0
H12   -3.652  -2.018  -2.090  -3.652  -2.018  -2.090  0.0              -0.1             -0.1             0.0
H13   0.782   -1.379  0.804   0.782   -1.379  0.804   0.2              -1.2             0.0              0.0
H14   -0.355  2.163   -0.928  -0.355  2.163   -0.928  -23.6            -21.0            9.6              0.0
H15   -1.182  2.225   0.617   -1.182  2.225   0.617   -6.1             -22.1            -23.4            0.0
H16   -1.671  1.024   -0.589  -1.671  1.024   -0.589  -112.8           -70.7            -57.3            0.0
H17   1.097   1.951   1.829   1.097   1.951   1.829   0.2              0.3              0.5              0.0
H18   3.038   2.539   0.417   3.038   2.539   0.417   -0.1             0.0              0.0              0.0
H19   2.528   1.288   -0.809  2.528   1.288   -0.809  -0.2             -0.2             -0.1             0.0
H20   3.213   0.719   2.160   3.213   0.719   2.160   -0.9             0.0              -0.2             0.0
H21   2.739   -0.504  0.901   2.739   -0.504  0.901   0.0              0.1              0.0              0.0

Sum of the work: 15.0 kcal/mol. Energy above the relaxed shape: 13.6 kcal/mol

CC(C)(C)[C@@H]1C(=O)NC(=O)[C@@H]1c1ccncc1

atom  x (Å)   y (Å)   z (Å)   x0 (Å)  y0 (Å)  z0 (Å)  Fx (kcal/mol/Å)  Fy (kcal/mol/Å)  Fz (kcal/mol/Å)  work (kcal/mol)
C1    0.115   -2.258  -0.287  0.052   -2.329  -0.296  -116.4           -87.5            46.5             6.6
C2    -0.406  -1.410  0.808   -0.429  -1.394  0.815   -53.1            30.2             13.8             0.9
C3    -1.872  -0.769  0.442   -1.768  -0.772  0.418   96.7             12.3             -44.5            5.5
C4    -0.579  -2.181  2.071   -0.635  -2.227  2.085   -38.3            -40.6            11.6             2.1
C5    0.649   -0.437  1.173   0.679   -0.364  1.101   -8.9             86.2             -63.6            5.3
C6    0.290   0.712   2.098   0.381   0.724   2.129   27.0             -1.0             31.0             1.7
O7    -0.500  0.698   3.007   -0.418  0.731   3.029   0.8              13.9             -9.7             0.2
N8    1.280   1.745   1.885   1.283   1.751   1.878   -51.4            -52.0            -2.4             -0.2
C9    1.942   1.563   0.733   2.004   1.602   0.708   106.6            76.3             -36.8            5.3
O10   2.942   2.307   0.369   2.907   2.310   0.346   -90.8            -70.1            26.7             1.2
C11   1.341   0.388   -0.004  1.388   0.419   -0.038  8.5              6.6              -4.4             0.4
C12   0.530   0.956   -1.171  0.524   0.974   -1.148  7.8              -5.2             7.7              0.0
C13   -0.381  1.980   -0.994  -0.433  1.965   -0.929  -23.0            9.2              104.3            3.9
C14   -1.198  2.452   -1.961  -1.175  2.438   -2.002  22.5             -32.7            -74.6            2.0
N15   -1.041  1.953   -3.229  -1.032  2.004   -3.257  9.7              -3.8             8.8              -0.2
C16   -0.065  1.004   -3.453  -0.105  1.068   -3.463  -42.6            55.0             -6.7             2.6
C17   0.748   0.516   -2.471  0.689   0.533   -2.455  -13.5            5.5              25.2             0.6
H18   -0.682  -3.140  -0.494  -0.677  -3.126  -0.446  35.2             36.8             17.8             0.8
H19   0.953   -2.756  -0.006  1.005   -2.793  -0.031  65.1             -29.0            12.3             2.1
H20   0.113   -1.871  -1.191  0.173   -1.804  -1.242  16.3             55.6             -93.5            4.7
H21   -1.679  -0.306  -0.578  -1.726  -0.293  -0.557  -17.9            -9.7             26.7             0.6
H22   -2.121  0.009   1.138   -2.097  -0.040  1.156   -11.0            0.0              8.8              -0.1
H23   -2.525  -1.589  0.333   -2.522  -1.558  0.369   -23.8            -15.1            4.0              -0.2
H24   -1.046  -1.584  2.893   -0.994  -1.611  2.906   20.0             -13.1            -14.2            0.6
H25   0.337   -2.715  2.315   0.298   -2.704  2.392   4.4              7.6              13.1             0.5
H26   -1.274  -3.004  1.828   -1.365  -3.013  1.892   -1.2             4.3              7.6              0.3
H27   1.468   -0.918  1.607   1.488   -0.932  1.581   27.9             -21.5            22.3             0.1
H28   1.408   2.476   2.526   1.410   2.529   2.506   6.7              25.6             16.7             0.5
H29   2.190   -0.138  -0.427  2.188   -0.167  -0.483  -1.2             -7.2             -1.9             0.2
H30   -0.672  2.319   0.085   -0.614  2.368   0.059   22.2             -11.3            -43.7            0.9
H31   -1.928  3.214   -1.821  -1.924  3.203   -1.846  -9.8             7.0              2.3              -0.1
H32   0.033   0.795   -4.505  0.013   0.729   -4.484  3.1              -11.6            -0.8             0.3
H33   1.461   -0.231  -2.639  1.430   -0.218  -2.693  22.2             -20.8            -10.5            -0.2

Sum of the work: 49.0 kcal/mol. Energy above the relaxed shape: 50.5 kcal/mol

CC=C=CCCO

atom  x (Å)   y (Å)   z (Å)   x0 (Å)  y0 (Å)  z0 (Å)  Fx (kcal/mol/Å)  Fy (kcal/mol/Å)  Fz (kcal/mol/Å)  work (kcal/mol)
C1    2.064   1.023   -1.330  2.047   1.005   -1.363  -14.3            -14.4            -56.4            1.2
C2    0.798   0.207   -1.611  0.799   0.204   -1.614  19.0             14.4             12.5             0.0
C3    0.296   -0.644  -0.767  0.299   -0.661  -0.765  2.4              -11.5            2.6              0.1
C4    -0.170  -1.509  0.086   -0.189  -1.497  0.117   -26.7            10.1             28.2             0.8
C5    -1.213  -1.136  1.165   -1.200  -1.133  1.175   13.6             -20.5            -5.9             0.0
C6    -1.598  0.291   1.182   -1.604  0.329   1.171   -45.6            34.6             -4.8             0.8
O7    -0.595  1.193   1.539   -0.543  1.194   1.541   69.0             6.5              -32.8            1.8
H8    2.444   0.777   -0.381  2.459   0.790   -0.380  14.2             -5.8             26.4             0.1
H9    1.856   2.087   -1.401  1.840   2.073   -1.431  1.8              1.2              0.0              0.0
H10   2.799   0.743   -2.139  2.807   0.774   -2.111  -11.6            10.9             22.4             0.4
H11   0.294   0.322   -2.541  0.293   0.351   -2.561  -4.5             5.8              -16.6            0.3
H12   0.162   -2.530  0.115   0.149   -2.527  0.091   5.3              -6.6             -5.1             0.0
H13   -2.117  -1.743  1.059   -2.094  -1.747  1.033   2.6              -0.7             -4.7             0.1
H14   -0.818  -1.373  2.145   -0.795  -1.388  2.157   6.6              -5.7             5.2              0.1
H15   -2.445  0.507   1.906   -2.389  0.493   1.906   23.1             -12.4            -15.6            0.7
H16   -1.990  0.594   0.201   -1.999  0.602   0.188   -1.7             -5.4             -0.5             0.0
H17   0.162   1.154   0.833   0.119   1.141   0.848   -53.2            -0.5             45.1             1.5

Sum of the work: 7.8 kcal/mol. Energy above the relaxed shape: 8.1 kcal/mol